**Vibrations, calculated (isolated molecules, harmonic)**

COCC(=O)Nc1cccc(CN)c1, C10H14N2O2

Vibrational wavenumbers, cm⁻¹: 29, 49, 55, 69, 85, 113, 153, 195, 227, 235, 257, 273, 316, 355, 422, 454, 480, 536, 548, 589, 615, 671, 688, 709, 796, 807, 856, 900, 913, 926, 989, 1000, 1015, 1022, 1036, 1038, 1070, 1116, 1164, 1177, 1185, 1189, 1195, 1236, 1259, 1266, 1278, 1317, 1343, 1352, 1396, 1426, 1463, 1479, 1500, 1502, 1514, 1520, 1530, 1595, 1643, 1655, 1664, 1756, 2996, 3007, 3013, 3053, 3054, 3069, 3150, 3175, 3178, 3196, 3254, 3502, 3592, 3596
Zero-point energy: 616 kJ/mol
Entropy at 298.15 K (vibrations below 60 cm^-1 counted as 60): 504.3 J/(mol K)
Rotational constants (GHz): 1.121, 0.345, 0.268

COCC(=O)Nc1cccc(F)c1, C9H10FNO2

Vibrational wavenumbers, cm⁻¹: 32, 57, 70, 98, 112, 182, 226, 240, 257, 313, 325, 432, 461, 486, 524, 539, 583, 619, 667, 690, 699, 786, 792, 883, 910, 969, 980, 996, 1019, 1024, 1038, 1103, 1163, 1168, 1189, 1190, 1238, 1259, 1272, 1295, 1312, 1352, 1396, 1479, 1489, 1501, 1502, 1520, 1522, 1589, 1653, 1663, 1762, 3009, 3016, 3058, 3073, 3151, 3180, 3204, 3225, 3256, 3596
Zero-point energy: 475 kJ/mol
Entropy at 298.15 K (vibrations below 60 cm^-1 counted as 60): 462.3 J/(mol K)
Rotational constants (GHz): 1.883, 0.373, 0.313

COCC(=O)Nc1cccc(S(C)(=O)=O)c1, C10H13NO4S

Vibrational wavenumbers, cm⁻¹: 26, 32, 56, 69, 72, 110, 115, 149, 213, 218, 226, 250, 255, 277, 319, 321, 358, 434, 447, 481, 496, 533, 550, 583, 610, 668, 673, 702, 747, 787, 816, 893, 906, 944, 974, 975, 999, 1011, 1015, 1024, 1038, 1104, 1125, 1163, 1186, 1189, 1189, 1236, 1258, 1268, 1269, 1335, 1347, 1351, 1379, 1397, 1447, 1459, 1463, 1480, 1500, 1502, 1519, 1521, 1585, 1637, 1649, 1763, 3010, 3015, 3057, 3059, 3074, 3154, 3165, 3176, 3187, 3197, 3215, 3251, 3590
Zero-point energy: 597 kJ/mol
Entropy at 298.15 K (vibrations below 60 cm^-1 counted as 60): 542.7 J/(mol K)
Rotational constants (GHz): 0.895, 0.220, 0.184

COCC(=O)Nc1ccccc1, C9H11NO2

Vibrational wavenumbers, cm⁻¹: 38, 57, 70, 104, 113, 214, 228, 255, 317, 341, 414, 476, 512, 537, 594, 625, 666, 700, 706, 768, 849, 866, 923, 977, 985, 1006, 1017, 1024, 1038, 1051, 1109, 1163, 1173, 1190, 1199, 1235, 1259, 1264, 1276, 1344, 1358, 1396, 1478, 1482, 1500, 1502, 1520, 1535, 1588, 1647, 1654, 1758, 3008, 3014, 3056, 3070, 3151, 3168, 3187, 3196, 3210, 3252, 3594
Zero-point energy: 496 kJ/mol
Entropy at 298.15 K (vibrations below 60 cm^-1 counted as 60): 445.9 J/(mol K)
Rotational constants (GHz): 2.310, 0.460, 0.386

COc1cccc(NC(=O)CBr)c1, C9H10BrNO2

Vibrational wavenumbers, cm⁻¹: 22, 54, 77, 86, 99, 128, 211, 256, 261, 288, 338, 382, 461, 465, 470, 550, 563, 619, 647, 661, 701, 721, 774, 788, 880, 890, 895, 976, 982, 989, 1012, 1081, 1110, 1178, 1181, 1182, 1201, 1228, 1251, 1271, 1314, 1330, 1360, 1451, 1470, 1499, 1507, 1516, 1528, 1592, 1649, 1662, 1738, 3027, 3098, 3118, 3160, 3178, 3186, 3198, 3215, 3274, 3587
Zero-point energy: 470 kJ/mol
Entropy at 298.15 K (vibrations below 60 cm^-1 counted as 60): 478.3 J/(mol K)
Rotational constants (GHz): 1.350, 0.242, 0.206

COc1cccc(NC(=O)CC(C)(C)C)c1, C13H19NO2

Vibrational wavenumbers, cm⁻¹: 17, 31, 41, 77, 97, 122, 171, 213, 218, 244, 264, 264, 284, 289, 291, 314, 362, 372, 396, 420, 436, 462, 465, 541, 559, 563, 620, 657, 700, 728, 777, 784, 808, 873, 892, 914, 934, 953, 954, 965, 979, 982, 994, 1012, 1056, 1066, 1081, 1109, 1146, 1178, 1181, 1203, 1230, 1236, 1269, 1280, 1304, 1320, 1328, 1354, 1362, 1403, 1408, 1434, 1465, 1484, 1486, 1490, 1492, 1495, 1506, 1512, 1514, 1515, 1522, 1526, 1570, 1649, 1658, 1745, 3020, 3023, 3028, 3031, 3034, 3093, 3096, 3098, 3101, 3102, 3106, 3110, 3131, 3161, 3172, 3195, 3215, 3276, 3637
Zero-point energy: 791 kJ/mol
Entropy at 298.15 K (vibrations below 60 cm^-1 counted as 60): 537.5 J/(mol K)
Rotational constants (GHz): 1.065, 0.252, 0.220